## Bond strengths, computed (gas phase, 298.15 K, from a machine-learned potential, ±0.5 kcal/mol)

### NC(=O)N1CCCOC1

bond  radicals formed                          bond dissociation enthalpy (kcal/mol)
N-H   [NH]C(=O)N1CCCOC1 + [H] (hydrogen atom)  107.4
C-H   NC(=O)N1C[CH]COC1 + [H] (hydrogen atom)  101.3
C-H   NC(=O)N1CC[CH]OC1 + [H] (hydrogen atom)  96.5
C-N   [NH2] (amino radical) + O=[C]N1CCCOC1    95.4
C-H   NC(=O)N1[CH]OCCC1 + [H] (hydrogen atom)  93.6
C-H   NC(=O)N1[CH]CCOC1 + [H] (hydrogen atom)  93.3
C-N   N[C]=O + C1C[N]COC1                      91.1

### COC(N)C(=O)OCOC(C)=O

bond  radicals formed                                 bond dissociation enthalpy (kcal/mol)
N-H   COC([NH])C(=O)OCOC(C)=O + [H] (hydrogen atom)   104.1
C-H   COC(N)C(=O)O[CH]OC(C)=O + [H] (hydrogen atom)   101.2
C-H   [CH2]C(=O)OCOC(=O)C(N)OC + [H] (hydrogen atom)  99.4
C-H   [CH2]OC(N)C(=O)OCOC(C)=O + [H] (hydrogen atom)  96.6
C-O   COC(N)C(=O)OC[O] + C[C]=O (acetyl radical)      96.3
C-C   COC(N)C(=O)OCO[C]=O + [CH3] (methyl radical)    96.1
C-O   COC(N)[C]=O + CC(=O)OC[O]                       95.3
C-O   COC(N)C([O])=O + [CH2]OC(C)=O                   90.7
C-O   [CH2]OC(=O)C(N)OC + CC([O])=O                   89.8
C-C   CO[CH]N + CC(=O)OCO[C]=O                        86.1
C-O   [CH3] (methyl radical) + CC(=O)OCOC(=O)C(N)[O]  84.8
C-H   CO[C](N)C(=O)OCOC(C)=O + [H] (hydrogen atom)    80.3
C-N   CO[CH]C(=O)OCOC(C)=O + [NH2] (amino radical)    79.5
C-O   C[O] (methoxy radical) + CC(=O)OCOC(=O)[CH]N    68.2

### C#CCNC(=O)c1cccc(C(F)(F)F)c1

bond  radicals formed                                        bond dissociation enthalpy (kcal/mol)
C-H   [C]#CCNC(=O)c1cccc(C(F)(F)F)c1 + [H] (hydrogen atom)   133.8
C-F   C#CCNC(=O)c1cccc([C](F)F)c1 + [F] (fluorine atom)      119.2
C-C   [C]#C + [CH2]NC(=O)c1cccc(C(F)(F)F)c1                  115.9
C-H   C#CCNC(=O)c1cc[c]c(C(F)(F)F)c1 + [H] (hydrogen atom)   114.4
C-H   C#CCNC(=O)c1c[c]cc(C(F)(F)F)c1 + [H] (hydrogen atom)   113.5
C-H   C#CCNC(=O)c1[c]c(C(F)(F)F)ccc1 + [H] (hydrogen atom)   112.3
C-H   C#CCNC(=O)c1[c]ccc(C(F)(F)F)c1 + [H] (hydrogen atom)   111.7
C-C   C#CCNC(=O)c1c[c]ccc1 + F[C](F)F                        110.1
N-H   C#CC[N]C(=O)c1cccc(C(F)(F)F)c1 + [H] (hydrogen atom)   107.4
C-C   C#CCN[C]=O + FC(F)(F)c1c[c]ccc1                        101.6
C-N   C#CC[NH] + O=[C]c1cccc(C(F)(F)F)c1                     97.0
C-H   C#C[CH]NC(=O)c1cccc(C(F)(F)F)c1 + [H] (hydrogen atom)  82.2
C-N   C#C[CH2] + [NH]C(=O)c1cccc(C(F)(F)F)c1                 81.5